**Computed bond dissociation enthalpy by substituent (gas phase, 298.15 K, from a machine-learned potential, ±0.6 kcal/mol)**

| substituent | molecule | product | bond dissociation enthalpy (kcal/mol) |
| --- | --- | --- | --- |
| vinyl | C#Cc1cccc(C(=O)NCC=C)c1 | C#Cc1cccc(C([NH])=O)c1 + [CH2]C=C | 79.9 |
| dimethylamino | C#Cc1cccc(C(=O)NCN(C)C)c1 | C#Cc1cccc(C([NH])=O)c1 + [CH2]N(C)C | 89.4 |
| acetyl | C#Cc1cccc(C(=O)NCC(C)=O)c1 | C#Cc1cccc(C([NH])=O)c1 + [CH2]C(C)=O | 90.7 |
| carbamoyl | C#Cc1cccc(C(=O)NCC(N)=O)c1 | C#Cc1cccc(C([NH])=O)c1 + [CH2]C(N)=O | 93.0 |
| methyl | C#Cc1cccc(C(=O)NCC)c1 | C#Cc1cccc(C([NH])=O)c1 + [CH2]C | 94.6 |
| hydroxymethyl | C#Cc1cccc(C(=O)NCCO)c1 | C#Cc1cccc(C([NH])=O)c1 + [CH2]CO | 97.0 |
| acetoxy | C#Cc1cccc(C(=O)NCOC(C)=O)c1 | C#Cc1cccc(C([NH])=O)c1 + [CH2]OC(C)=O | 98.1 |
| fluoro | C#Cc1cccc(C(=O)NCF)c1 | C#Cc1cccc(C([NH])=O)c1 + [CH2]F | 99.3 |